Conformers of CS(=O)(=O)BCC(=O)O (computed, isolated molecules, atoms numbered as in the SMILES, hydrogens last, machine-learned potential, ±0.4 kJ/mol):

conformer	shape	ΔE (kJ/mol)
1	C1-S2-B5-C6 -164°; S2-B5-C6-C7 -163°; B5-C6-C7-O8 -72°; C6-C7-O9-H16 -179°	0.00
2	C1-S2-B5-C6 179°; S2-B5-C6-C7 -179°; B5-C6-C7-O8 95°; C6-C7-O9-H16 178°	0.56
3	C1-S2-B5-C6 164°; S2-B5-C6-C7 159°; B5-C6-C7-O8 -108°; C6-C7-O9-H16 -178°	0.84

16
CS(=O)(=O)BCC(=O)O conformer 1, 0.00 kJ/mol
C -1.683 -1.317 -1.997
S -0.462 -1.381 -0.724
O 0.684 -2.072 -1.251
O -1.109 -1.863 0.485
B -0.114 0.326 -0.106
C 1.194 0.480 0.715
C 1.241 1.746 1.513
O 1.393 2.846 1.051
O 1.059 1.521 2.828
H -1.963 -2.351 -2.188
H -1.244 -0.875 -2.888
H -2.537 -0.747 -1.645
H -0.917 1.169 -0.321
H 1.980 0.537 -0.049
H 1.396 -0.404 1.319
H 1.081 2.386 3.257

16
CS(=O)(=O)BCC(=O)O conformer 2, 0.56 kJ/mol
C -0.493 -0.442 2.810
S -0.962 -0.736 1.132
O -0.860 -2.155 0.893
O -2.213 -0.051 0.904
B 0.282 0.099 0.026
C 0.018 -0.093 -1.492
C 1.040 0.571 -2.358
O 2.015 0.042 -2.820
O 0.762 1.879 -2.538
H -0.499 0.628 2.999
H -1.245 -0.941 3.417
H 0.487 -0.875 2.988
H 1.170 0.710 0.519
H -0.985 0.292 -1.701
H 0.003 -1.165 -1.701
H 1.478 2.237 -3.079

16
CS(=O)(=O)BCC(=O)O conformer 3, 0.84 kJ/mol
C -0.645 -2.656 -0.956
S -0.674 -0.907 -1.201
O 0.007 -0.627 -2.436
O -2.041 -0.456 -1.004
B 0.043 -0.055 0.275
C 0.442 1.428 0.048
C 0.537 2.235 1.305
O -0.236 3.084 1.653
O 1.611 1.875 2.043
H -1.108 -2.891 -0.002
H -1.223 -3.075 -1.777
H 0.383 -3.004 -1.002
H 0.102 -0.658 1.292
H -0.218 1.920 -0.664
H 1.435 1.368 -0.417
H 1.586 2.419 2.840